## Computed conformers (isolated molecules, atoms numbered as in the SMILES, hydrogens last, ±0.1 kcal/mol)

### O=C[C@H]1CCCC[C@@H]1CO

| conformer | shape | relative energy (kcal/mol) |
| --- | --- | --- |
| 1 | O1-C2-C3-C4 148°; C7-C8-C9-O10 -74°; C8-C9-O10-H24 -81°; C2 on C3 equatorial; C9 on C8 equatorial; hydrogen bond O10-H···O1 2.25 Å | 0.00 |
| 2 | O1-C2-C3-C4 -76°; C7-C8-C9-O10 -171°; C8-C9-O10-H24 -58°; C2 on C3 equatorial; C9 on C8 equatorial | 0.53 |
| 3 | O1-C2-C3-C4 -109°; C7-C8-C9-O10 -67°; C8-C9-O10-H24 -178°; C2 on C3 equatorial; C9 on C8 equatorial | 0.66 |
| 4 | O1-C2-C3-C4 -110°; C7-C8-C9-O10 58°; C8-C9-O10-H24 168°; C2 on C3 equatorial; C9 on C8 equatorial | 1.62 |

### C=C[C@H](CN)N/C=C/c1ccc(Cl)cc1

| conformer | shape | relative energy (kcal/mol) |
| --- | --- | --- |
| 1 | C1-C2-C3-C4 113°; C2-C3-C4-N5 -179°; C3-C4-N5-H22 171°; C2-C3-N6-C7 -80°; C3-N6-C7-C8 17°; hydrogen bond N6-H···N5 2.27 Å | 0.00 |
| 2 | C1-C2-C3-C4 -101°; C2-C3-C4-N5 -173°; C3-C4-N5-H22 -73°; C2-C3-N6-C7 -78°; C3-N6-C7-C8 16°; hydrogen bond N6-H···N5 2.22 Å | 0.16 |
| 3 | C1-C2-C3-C4 -104°; C2-C3-C4-N5 -66°; C3-C4-N5-H22 -164°; C2-C3-N6-C7 -65°; C3-N6-C7-C8 -12° | 0.63 |
| 4 | C1-C2-C3-C4 -25°; C2-C3-C4-N5 -67°; C3-C4-N5-H22 -169°; C2-C3-N6-C7 -67°; C3-N6-C7-C8 -14° | 1.28 |
| 5 | C1-C2-C3-C4 127°; C2-C3-C4-N5 169°; C3-C4-N5-H22 176°; C2-C3-N6-C7 -80°; C3-N6-C7-C8 152° | 1.94 |

### C=C[C@H](CN)N/C=C\c1ccc(Cl)cc1

| conformer | shape | relative energy (kcal/mol) |
| --- | --- | --- |
| 1 | C1-C2-C3-C4 109°; C2-C3-C4-N5 -180°; C3-C4-N5-H22 -74°; C2-C3-N6-C7 -73°; C3-N6-C7-C8 -156°; hydrogen bond N6-H···N5 2.26 Å | 0.00 |
| 2 | C1-C2-C3-C4 127°; C2-C3-C4-N5 -66°; C3-C4-N5-H22 -173°; C2-C3-N6-C7 -158°; C3-N6-C7-C8 -145° | 0.43 |
| 3 | C1-C2-C3-C4 -115°; C2-C3-C4-N5 -178°; C3-C4-N5-H22 -76°; C2-C3-N6-C7 -65°; C3-N6-C7-C8 -153° | 0.43 |
| 4 | C1-C2-C3-C4 128°; C2-C3-C4-N5 -67°; C3-C4-N5-H22 51°; C2-C3-N6-C7 -170°; C3-N6-C7-C8 -148° | 0.97 |
| 5 | C1-C2-C3-C4 -119°; C2-C3-C4-N5 175°; C3-C4-N5-H22 -70°; C2-C3-N6-C7 -69°; C3-N6-C7-C8 153° | 1.31 |

### C#Cc1ccc([C@H](C=O)S(=O)(=O)N(C#N)C2CCCC2)o1

| conformer | shape | relative energy (kcal/mol) |
| --- | --- | --- |
| 1 | C5-C6-C7-C8 40°; C6-C7-C8-O9 -4°; C6-C7-S10-O11 56°; C7-S10-N13-C14 -84°; S10-N13-C16-C17 -138° | 0.00 |
| 2 | C5-C6-C7-C8 -147°; C6-C7-C8-O9 113°; C6-C7-S10-O11 163°; C7-S10-N13-C14 -82°; S10-N13-C16-C17 -122° | 1.22 |
| 3 | C5-C6-C7-C8 61°; C6-C7-C8-O9 126°; C6-C7-S10-O11 70°; C7-S10-N13-C14 -85°; S10-N13-C16-C17 137° | 1.57 |
| 4 | C5-C6-C7-C8 -132°; C6-C7-C8-O9 2°; C6-C7-S10-O11 171°; C7-S10-N13-C14 -89°; S10-N13-C16-C17 -118° | 1.61 |
| 5 | C5-C6-C7-C8 -132°; C6-C7-C8-O9 143°; C6-C7-S10-O11 -53°; C7-S10-N13-C14 78°; S10-N13-C16-C17 128° | 1.77 |

### C1=C[C@@H](C2CC2)C=C[C@H]1C1CCC1

| conformer | shape | relative energy (kcal/mol) |
| --- | --- | --- |
| 1 | C2-C3-C4-C5 -153°; C8-C9-C10-C11 -170° | 0.00 |
| 2 | C2-C3-C4-C5 -152°; C8-C9-C10-C11 -52° | 0.55 |
| 3 | C2-C3-C4-C5 44°; C8-C9-C10-C11 -170° | 1.00 |
| 4 | C2-C3-C4-C5 -82°; C8-C9-C10-C11 -68° | 1.29 |
| 5 | C2-C3-C4-C5 -34°; C8-C9-C10-C11 -53° | 1.54 |

### CN[C@H]1N(C=O)CCCN1C(C)=O

| conformer | shape | relative energy (kcal/mol) |
| --- | --- | --- |
| 1 | C1-N2-C3-N4 174°; C3-N4-C5-O6 7°; C9-N10-C11-C12 -173° | 0.00 |
| 2 | C1-N2-C3-N4 67°; C3-N4-C5-O6 2°; C9-N10-C11-C12 -24° | 1.41 |
| 3 | C1-N2-C3-N4 68°; C3-N4-C5-O6 -175°; C9-N10-C11-C12 178° | 1.47 |
| 4 | C1-N2-C3-N4 173°; C3-N4-C5-O6 -2°; C9-N10-C11-C12 -4° | 1.92 |
| 5 | C1-N2-C3-N4 177°; C3-N4-C5-O6 5°; C9-N10-C11-C12 -174° | 2.54 |